# Bonds broken and formed, computed (gas phase, 298.15 K, bond dissociation enthalpies in kJ/mol, from a machine-learned potential, ±2 kJ/mol)

C=CCOC(=O)C(O)CC + ammonia (N) -> C=CN + CCC(O)C(=O)OC
Broken: C-C in C=CCOC(=O)C(O)CC 418.2, N-H in ammonia (N) 448.6
Formed: C-N in C=CN 427.3, C-H in CCC(O)C(=O)OC 418.0
ΔH = 866.8 - 845.3 = 21.5 kJ/mol

C=CC=C(OC)C(=O)CC(C)=O + methane (C) -> dimethyl ether (COC) + C=CC=CC(=O)CC(C)=O
Broken: O-C in C=CC=C(OC)C(=O)CC(C)=O 415.0, C-H in methane (C) 438.0
Formed: O-C in dimethyl ether (COC) 349.5, C-H in C=CC=CC(=O)CC(C)=O 470.7
ΔH = 853.0 - 820.2 = 32.8 kJ/mol

C=CC=C(C#N)C(=O)C(C)C + water (O) -> C=CC=C(O)C#N + CC(C)C=O
Broken: C-C in C=CC=C(C#N)C(=O)C(C)C 387.3, O-H in water (O) 496.4
Formed: C-O in C=CC=C(O)C#N 430.9, C-H in CC(C)C=O 373.3
ΔH = 883.7 - 804.2 = 79.5 kJ/mol

CC(C)CN(C)C(=O)CCl + hydrogen peroxide (OO) -> 2-propanol (CC(C)O) + CN(CO)C(=O)CCl
Broken: C-C in CC(C)CN(C)C(=O)CCl 341.2, O-O in hydrogen peroxide (OO) 209.5
Formed: C-O in 2-propanol (CC(C)O) 398.9, C-O in CN(CO)C(=O)CCl 383.6
ΔH = 550.7 - 782.5 = -231.8 kJ/mol